Acidities of COC(=O)C(=O)C1CC1, calculated (isolated molecules, 298.15 K, machine-learned potential, ±2 kJ/mol)

| ion formed | atom | deprotonation enthalpy (kJ/mol) |
| --- | --- | --- |
| COC(=O)C(=O)[C-]1CC1 | C | 1545.5 |